## Calculated enthalpies of isomers (isolated molecules, 298.15 K, ±0.3 kcal/mol)

### C5H7FN2O

isomer: relative enthalpy (kcal/mol)
N#CCCN(C=O)CF: 0.0
FCCOc1ccn[nH]1: 25.1
N#CC/C(CCF)=N/O: 39.6

### C7H9F3O

O[C@@H]1CCC=C[C@H]1C(F)(F)F: 0.0
O[C@@H]1CCC=C[C@@H]1C(F)(F)F: 0.0

### C14H12ClN

N#Cc1ccc(/C=C/C=C/C=C/CCl)cc1: 0.0
N#Cc1ccc(/C=C/C=C/C=C\CCl)cc1: 1.4
N#Cc1ccc(/C=C/C=C\C=C\CCl)cc1: 1.6
N#Cc1ccc(/C=C/C=C\C=C/CCl)cc1: 3.2